Electron affinities of radicals, calculated (isolated molecules, 298.15 K, ±2 kJ/mol):

radical: anion, electron affinity (kJ/mol)
COC(=O)[C](Cl)CCC(F)F: COC(=O)[C-](Cl)CCC(F)F, 206
[CH2]C(=O)OC(Cl)CCCOC: [CH2-]C(=O)OC(Cl)CCCOC, 232
CP(C)C(Cl)CC[O]: CP(C)C(Cl)CC[O-], 222